## Deprotonation enthalpies of CC1CCCC1CO (computed, gas phase, 298.15 K, from a machine-learned potential, ±0.5 kcal/mol)

ion formed	atom	deprotonation enthalpy (kcal/mol)
CC1CCCC1C[O-]	O	373.0